Computed enthalpies of isomers of C10H10O3 (gas phase, 298.15 K, ±2 kJ/mol)

| isomer | enthalpy above the lowest of these (kJ/mol) |
| --- | --- |
| CC#CC[C@@H](C(=O)O)c1ccco1 | 159.2 |
| CC(=O)Oc1cccc(CC=O)c1 | 0.0 |